**Calculated conformers (gas phase, atoms numbered as in the SMILES, hydrogens last, ±0.4 kJ/mol)**

**C[Si](C)(C)[C@H]1CO[C@@H](C#N)[C@H]1[N+](=O)[O-]**

conformer: shape, ΔE (kJ/mol)
- 1: C1-Si2-C5-C6 -57°; C8-C11-N12-O13 -141°, 0.00
- 2: C1-Si2-C5-C6 -149°; C8-C11-N12-O13 80°, 2.75
- 3: C1-Si2-C5-C6 177°; C8-C11-N12-O13 -68°, 7.76

**CN(CCl)C(=O)CCN**

- 1: C1-N2-C3-Cl4 -76°; C1-N2-C5-O6 -9°; N2-C5-C7-C8 175°; C5-C7-C8-N9 -66°; C7-C8-N9-H19 74°, 0.00
- 2: C1-N2-C3-Cl4 -75°; C1-N2-C5-O6 -9°; N2-C5-C7-C8 180°; C5-C7-C8-N9 68°; C7-C8-N9-H19 169°, 1.85
- 3: C1-N2-C3-Cl4 -69°; C1-N2-C5-O6 168°; N2-C5-C7-C8 -177°; C5-C7-C8-N9 68°; C7-C8-N9-H19 170°, 2.56
- 4: C1-N2-C3-Cl4 -76°; C1-N2-C5-O6 -10°; N2-C5-C7-C8 -179°; C5-C7-C8-N9 66°; C7-C8-N9-H19 58°, 3.88
- 5: C1-N2-C3-Cl4 -76°; C1-N2-C5-O6 -10°; N2-C5-C7-C8 179°; C5-C7-C8-N9 -177°; C7-C8-N9-H19 174°, 7.67